Calculated bonds broken and formed (gas phase, 298.15 K, bond dissociation enthalpies in kJ/mol, ±2 kJ/mol)

CC(=O)Nc1cc(S)cc(CN)c1 + water, O → acetic acid, CC(=O)O + NCc1cc(N)cc(S)c1
Broken: C-N in CC(=O)Nc1cc(S)cc(CN)c1 350, O-H in water, O 496
Formed: C-O in acetic acid, CC(=O)O 457, N-H in NCc1cc(N)cc(S)c1 381
ΔH = 846 - 838 = 8 kJ/mol